# Bond dissociation enthalpies of COC(CC(=O)O)(Cc1ccncc1)OC (calculated, isolated molecules, 298.15 K, ±0.6 kcal/mol)

| bond | radicals formed | bond dissociation enthalpy (kcal/mol) |
| --- | --- | --- |
| C-H | COC(CC(=O)O)(Cc1[c]cncc1)OC + [H] | 113.4 |
| C-O | COC(C[C]=O)(Cc1ccncc1)OC + [OH] | 109.3 |
| O-H | COC(CC([O])=O)(Cc1ccncc1)OC + [H] | 109.2 |
| C-H | COC(CC(=O)O)(Cc1c[c]ncc1)OC + [H] | 106.9 |
| C-C | [CH2]C(CC(=O)O)(OC)OC + [c]1ccncc1 | 104.6 |
| C-H | COC([CH]C(=O)O)(Cc1ccncc1)OC + [H] | 98.8 |
| C-H | [CH2]OC(CC(=O)O)(Cc1ccncc1)OC + [H] | 96.2 |
| C-C | [CH2]C(Cc1ccncc1)(OC)OC + O=[C]O | 93.1 |
| C-H | COC([CH]c1ccncc1)(CC(=O)O)OC + [H] | 90.7 |
| C-O | C[O] + CO[C](CC(=O)O)Cc1ccncc1 | 88.3 |
| C-C | CO[C](Cc1ccncc1)OC + [CH2]C(=O)O | 83.1 |
| C-O | [CH3] + COC([O])(CC(=O)O)Cc1ccncc1 | 83.0 |
| C-C | CO[C](CC(=O)O)OC + [CH2]c1ccncc1 | 77.1 |